**Computed tautomers (isolated molecules, 298.15 K, machine-learned potential, ±0.5 kcal/mol)**

| tautomer A | tautomer B | ΔH (A to B) (kcal/mol) | ΔG (A to B) (kcal/mol) |
| --- | --- | --- | --- |
| O=[N+]([O-])COC(O)=NCS | O=C(NCS)OC[N+](=O)[O-] | -19.1 | -19.6 |
| [O-][N+](O)=COC(O)=NCS | O=C(NCS)OC[N+](=O)[O-] | -36.8 | -36.7 |
| O=C(NCS)OC=[N+]([O-])O | O=C(NCS)OC[N+](=O)[O-] | -16.7 | -16.2 |
| O=C(NC=[N+]([O-])O)OCC(F)(F)F | O=C(NC[N+](=O)[O-])OCC(F)(F)F | -10.8 | -10.6 |
| O=[N+]([O-])CN=C(O)OCC(F)(F)F | O=C(NC[N+](=O)[O-])OCC(F)(F)F | -19.0 | -19.7 |
| [O-][N+](O)=CN=C(O)OCC(F)(F)F | O=C(NC[N+](=O)[O-])OCC(F)(F)F | -22.5 | -23.2 |
| O=[N+]([O-])CN=C(O)OCC1CC1 | O=C(NC[N+](=O)[O-])OCC1CC1 | -19.2 | -19.7 |
| O=C(NC=[N+]([O-])O)OCC1CC1 | O=C(NC[N+](=O)[O-])OCC1CC1 | -12.1 | -11.7 |
| [O-][N+](O)=CN=C(O)OCC1CC1 | O=C(NC[N+](=O)[O-])OCC1CC1 | -22.8 | -23.4 |
| O=[N+]([O-])CN=C(O)OCCc1ccccc1 | O=C(NC[N+](=O)[O-])OCCc1ccccc1 | -18.5 | -19.9 |
| [O-][N+](O)=CN=C(O)OCCc1ccccc1 | O=C(NC[N+](=O)[O-])OCCc1ccccc1 | -22.7 | -23.8 |
| O=C(NC=[N+]([O-])O)OCCc1ccccc1 | O=C(NC[N+](=O)[O-])OCCc1ccccc1 | -11.3 | -11.0 |
| [O-][N+](O)=CN=C(O)OCCl | O=C(NC[N+](=O)[O-])OCCl | -21.0 | -21.7 |
| O=[N+]([O-])CN=C(O)OCCl | O=C(NC[N+](=O)[O-])OCCl | -17.3 | -17.9 |
| O=C(NC=[N+]([O-])O)OCCl | O=C(NC[N+](=O)[O-])OCCl | -11.1 | -10.3 |
| O=C(NC=[N+]([O-])O)OCO | O=C(NC[N+](=O)[O-])OCO | -13.9 | -13.7 |
| O=[N+]([O-])CN=C(O)OCO | O=C(NC[N+](=O)[O-])OCO | -18.5 | -19.4 |
| [O-][N+](O)=CN=C(O)OCO | O=C(NC[N+](=O)[O-])OCO | -25.4 | -26.1 |